Deprotonation enthalpies (computed, isolated molecules, 298.15 K, ±0.5 kcal/mol):

**CC(=O)NCCC#N**

{"ion_formed": "CC(=O)[N-]CCC#N", "atom": "N", "deprotonation_enthalpy_kcal_per_mol": 349.0}
{"ion_formed": "CC(=O)NC[CH-]C#N", "atom": "C", "deprotonation_enthalpy_kcal_per_mol": 363.8}
{"ion_formed": "[CH2-]C(=O)NCCC#N", "atom": "C", "deprotonation_enthalpy_kcal_per_mol": 367.9}

**CS(=O)C1CC=CCC1**

{"ion_formed": "[CH2-]S(=O)C1CC=CCC1", "atom": "C", "deprotonation_enthalpy_kcal_per_mol": 372.7}
{"ion_formed": "CS(=O)[C-]1CC=CCC1", "atom": "C", "deprotonation_enthalpy_kcal_per_mol": 377.2}

**O=[N+]([O-])C1COC(F)C1**

{"ion_formed": "O=[N+]([O-])[C-]1COC(F)C1", "atom": "C", "deprotonation_enthalpy_kcal_per_mol": 346.7}

**NC1CN(Cl)CCO1**

{"ion_formed": "[NH-]C1CN(Cl)CCO1", "atom": "N", "deprotonation_enthalpy_kcal_per_mol": 379.0}

**N#CC(Br)CF**

{"ion_formed": "N#C[C-](Br)CF", "atom": "C", "deprotonation_enthalpy_kcal_per_mol": 347.1}

**C=CCN=CCC(C)=O**

{"ion_formed": "C=CCN=C[CH-]C(C)=O", "atom": "C", "deprotonation_enthalpy_kcal_per_mol": 344.5}
{"ion_formed": "C=CCN=CCC([CH2-])=O", "atom": "C", "deprotonation_enthalpy_kcal_per_mol": 360.9}

**NNC1OCNC1C=O**

{"ion_formed": "NNC1OCN[C-]1C=O", "atom": "C", "deprotonation_enthalpy_kcal_per_mol": 357.7}
{"ion_formed": "N[N-]C1OCNC1C=O", "atom": "N", "deprotonation_enthalpy_kcal_per_mol": 370.1}
{"ion_formed": "NNC1OC[N-]C1C=O", "atom": "N", "deprotonation_enthalpy_kcal_per_mol": 370.9}
{"ion_formed": "[NH-]NC1OCNC1C=O", "atom": "N", "deprotonation_enthalpy_kcal_per_mol": 377.4}

**CCC(=O)OC**

{"ion_formed": "C[CH-]C(=O)OC", "atom": "C", "deprotonation_enthalpy_kcal_per_mol": 374.3}

**O=C(O)C1CCO1**

{"ion_formed": "O=C([O-])C1CCO1", "atom": "O", "deprotonation_enthalpy_kcal_per_mol": 342.6}
{"ion_formed": "O=C(O)[C-]1CCO1", "atom": "C", "deprotonation_enthalpy_kcal_per_mol": 374.1}